# Proton affinities, calculated (gas phase, 298.15 K, from a machine-learned potential, ±0.5 kcal/mol)

## C#CC(=C)COC=C

ion formed,atom,proton affinity (kcal/mol)
C#CC(=C)C[OH+]C=C,O,188.6

## C#CCC(=C)COC=C

ion formed,atom,proton affinity (kcal/mol)
C#CCC(=C)C[OH+]C=C,O,196.2